Tautomers (computed, isolated molecules, 298.15 K, ±0.5 kcal/mol)

tautomer A	tautomer B	ΔH (A to B) (kcal/mol)	ΔG (A to B) (kcal/mol)
C#CCC1C(=O)NC1COC	C#CCC1=C(O)NC1COC	32.3	32.2
C#CCC1C(=O)NC1COC	C#CCC1C(O)=NC1COC	16.8	17.1
C#CCC1C(=O)NC1c1ccc(Cl)cc1	C#CCC1C(O)=NC1c1ccc(Cl)cc1	15.6	15.7
C#CCC1C(=O)NC1c1ccc(Cl)cc1	C#CCC1=C(O)NC1c1ccc(Cl)cc1	29.0	29.2
C#CCC1CC(=O)N1	C#CCC1C=C(O)N1	31.5	31.7
C#CCC1CC(=O)N1	C#CCC1CC(O)=N1	15.1	15.4
C#CCC1NC(=O)C1CC(=O)O	C#CCC1NC(O)=C1CC(=O)O	26.2	26.8
C#CCC1NC(=O)C1CC(=O)O	C#CCC1NC(O)=C1C=C(O)O	50.6	50.9
C#CCC1NC(=O)C1CC(=O)O	C#CCC1N=C(O)C1C=C(O)O	40.8	41.5
C#CCC1NC(=O)C1CC(=O)O	C#CCC1N=C(O)C1CC(=O)O	14.7	15.6
C#CCC1NC(=O)C1[SiH3]	C#CCC1N=C(O)C1[SiH3]	15.3	15.6
C#CCC1NC(=O)C1[SiH3]	C#CCC1NC(O)=C1[SiH3]	25.5	25.8
C=C(C)C1C(=O)NC1CO	C=C(C)C1=C(O)NC1CO	24.3	24.0
C=C(C)C1C(=O)NC1CO	C=C(C)C1C(O)=NC1CO	14.4	14.4